**Computed conformers of CP(C)[C@@H]1CN[C@H]2CCCC[C@@H]21 (isolated molecules, atoms numbered as in the SMILES, hydrogens last, ±0.004 eV)**

{"conformer": "1", "shape": "C1-P2-C4-C5 -64°; N6 on C7 equatorial; C4 on C12 equatorial", "delta_e_ev": 0.000}
{"conformer": "2", "shape": "C1-P2-C4-C5 47°; N6 on C7 equatorial; C4 on C12 equatorial", "delta_e_ev": 0.052}
{"conformer": "3", "shape": "C1-P2-C4-C5 178°; N6 on C7 equatorial; C4 on C12 equatorial", "delta_e_ev": 0.157}
{"conformer": "4", "shape": "C1-P2-C4-C5 -163°", "delta_e_ev": 0.238}
{"conformer": "5", "shape": "C1-P2-C4-C5 -53°", "delta_e_ev": 0.306}